Geometry (computed, isolated molecules, Å, at the energy minimum)

30
C13H14O3
O -0.36 0.36 -1.77
H -2.71 -4.64 -4.59
C 0.82 0.10 1.16
H -1.31 -0.90 -3.75
C 1.50 1.22 3.31
H 1.32 -0.14 0.22
C -0.57 0.62 0.85
H 0.73 -0.82 1.74
H 2.10 2.27 5.08
C -2.46 -3.98 -3.77
H 3.52 3.89 3.86
C -1.99 -1.39 -1.84
C 1.60 1.13 1.92
H -2.64 -1.99 -1.22
H -0.52 1.54 0.28
H 2.49 1.98 0.17
C -1.14 -0.37 -1.20
C 2.40 2.05 1.24
C -1.96 -1.54 -3.17
H -3.22 -2.21 -4.81
C -2.76 -2.55 -3.89
C 3.09 3.03 1.94
O -1.35 -0.34 0.13
C 2.99 3.12 3.32
H 0.89 0.51 3.85
O -3.58 -3.40 -3.10
H -1.13 0.80 1.77
H 3.71 3.74 1.40
C 2.19 2.21 4.01
H -1.65 -4.28 -3.12

Structure: O=C(/C=C/[C@H]1CO1)OCCc1ccccc1

30
C13H14O3
C -0.62 4.44 2.23
C -0.56 3.67 1.07
C 0.54 1.92 2.29
H -1.06 5.43 2.19
O -1.21 -0.19 -1.32
C 1.07 -3.89 -1.90
H 0.04 2.16 -1.04
H 1.44 -3.36 -1.03
O 0.14 -1.64 -0.25
C 1.08 -5.36 -1.88
C 0.03 1.54 -0.14
C -0.10 3.95 3.42
H 0.89 2.30 4.37
H -2.10 1.24 -0.22
C -0.59 -2.09 -2.49
H 0.93 0.91 -0.16
H 0.35 -5.90 -2.47
C -1.19 0.65 -0.16
C 0.09 -3.21 -2.76
H -1.27 -1.69 -3.23
H -0.14 4.55 4.32
H -0.06 -3.69 -3.72
H 0.99 0.94 2.32
C 0.02 2.40 1.09
C -0.49 -1.32 -1.24
H -0.96 4.06 0.14
H -1.22 0.02 0.73
H 1.44 -5.87 -0.99
C 0.48 2.69 3.45
O 2.05 -4.65 -2.62

Structure: O=C(/C=C\[C@H]1CO1)OCCc1ccccc1

28
C10H13NO3S
C -0.38 1.66 1.43
H -0.22 1.24 3.52
C -0.38 0.82 2.53
H 3.23 0.35 -1.92
C -0.94 -2.53 0.85
H -0.68 0.66 -2.52
O 1.98 2.88 -2.03
H 1.95 0.43 -0.67
S 1.47 1.67 -2.62
H -0.92 -0.68 -0.98
H -0.14 -3.43 2.63
H -0.56 -1.20 3.24
C -0.57 -0.55 2.38
O -0.98 -2.97 -0.28
H 1.73 -0.62 -2.11
C -0.76 -0.22 -0.01
H -0.27 2.95 -0.71
C -0.75 -1.07 1.10
H -0.23 2.73 1.56
O 1.63 1.43 -4.02
H -1.24 -4.46 1.68
N -0.63 2.04 -0.93
C -1.06 -3.45 2.04
H -0.69 2.36 -2.99
H -1.88 -3.14 2.69
C -0.30 1.64 -2.27
C 2.16 0.31 -1.73
C -0.58 1.15 0.14

Structure: CC(=O)c1cccc(NCS(C)(=O)=O)c1

29
C10H12N6O
H -6.41 -2.06 0.32
N -3.69 -1.07 1.30
H 0.38 2.17 3.29
H 2.99 1.03 -0.22
C 1.24 1.51 3.32
N -4.63 -1.70 -0.63
C 2.17 0.56 -0.74
C 1.29 -0.39 -2.78
C 0.09 -0.62 -2.14
H 4.35 0.58 -2.12
C 2.35 0.20 -2.08
C 1.77 1.26 1.93
H 2.01 1.97 3.93
C 0.96 0.33 -0.11
N -4.93 -1.39 1.56
C -0.11 -0.27 -0.81
H 2.07 2.20 1.45
H 3.73 -0.08 -3.54
H 0.94 0.57 3.78
N -2.36 -1.06 -0.77
N 3.54 0.48 -2.72
H 1.43 -0.67 -3.82
H 2.63 0.59 1.95
H -0.74 -1.08 -2.67
O 0.72 0.66 1.18
C -1.38 -0.51 -0.14
N -5.45 -1.75 0.40
C -3.52 -1.26 -0.04
H -1.46 -0.21 0.90

Structure: CCOc1cc(N)ccc1/C=N/c1nn[nH]n1

22
C5H11NO4S
O -2.58 -2.23 0.88
C -0.11 1.25 -1.15
H 2.79 -0.33 -0.88
H -2.17 0.41 1.54
C -0.14 -1.76 1.65
H 1.30 -0.94 -1.22
H 0.07 -2.82 1.66
C -1.78 0.21 0.55
H -0.50 -1.44 2.62
C 1.41 1.10 -1.27
H 0.74 -1.19 1.33
N 1.79 -0.20 -0.74
H 1.68 1.23 -2.33
H 1.77 2.12 0.31
O 2.11 2.11 -0.60
S -1.41 -1.54 0.46
H -0.61 0.53 -1.79
H -0.39 2.26 -1.47
C -0.57 1.08 0.28
O -0.00 1.62 1.21
H -2.55 0.35 -0.20
O -0.86 -1.80 -0.85

Structure: CS(=O)(=O)CC(=O)C[C@H](N)O

21
C9H9NO2
H -1.67 1.55 -0.46
O 1.34 -1.07 2.45
C 1.75 0.99 1.41
C -0.62 -0.05 1.53
H -0.57 -2.88 -2.19
C -1.42 0.55 -0.80
C -1.62 0.19 -2.13
O 1.12 2.13 0.83
H -0.15 -2.41 0.21
C 0.86 -0.13 1.85
C -0.57 -1.64 -0.43
H 1.36 0.75 -0.76
H 2.57 1.19 2.08
C -0.88 -0.38 0.08
H 2.85 1.74 -0.34
N -1.32 -1.01 -2.63
C -0.80 -1.90 -1.77
H -1.12 -0.77 2.17
H -2.03 0.90 -2.83
C 1.91 1.31 -0.02
H -0.99 0.95 1.75

Structure: O=C(Cc1ccncc1)[C@H]1CO1